# Calculated isomers (gas phase, 298.15 K, from a machine-learned potential, ±0.3 kcal/mol)

## C11H15FO2

| isomer | ΔH relative to the lowest isomer listed (kcal/mol) |
| --- | --- |
| CC[C@@H](O)[C@H](O)Cc1ccc(F)cc1 | 0.3 |
| CC[C@@H](O)[C@@H](O)Cc1ccc(F)cc1 | 0.0 |

## C15H24F3NOS

| isomer | ΔH relative to the lowest isomer listed (kcal/mol) |
| --- | --- |
| CN(C)[C@@]12CCCCS[C@@H](C(F)(F)F)[C@]13CCCC[C@@H]3O2 | 3.8 |
| CN(C)[C@@]12CCCCS[C@@H](C(F)(F)F)[C@@]13CCCC[C@@H]3O2 | 12.9 |
| CN(C)[C@@]12CCCCS[C@@H](C(F)(F)F)[C@]13CCCC[C@H]3O2 | 32.8 |
| CN(C)[C@@]12CCCCS[C@H](C(F)(F)F)[C@@]13CCCC[C@H]3O2 | 0.0 |

## C16H29NS2

| isomer | ΔH relative to the lowest isomer listed (kcal/mol) |
| --- | --- |
| CS[C@H]1CC[C@@H](NC[C@@]23CCCS[C@@H]2CCC3)CC1 | 0.0 |
| CS[C@H]1CC[C@@H](NC[C@@]23CCCS[C@H]2CCC3)CC1 | 1.3 |
| CS[C@H]1CC[C@H](NC[C@@]23CCCS[C@H]2CCC3)CC1 | 0.9 |
| CS[C@H]1CC[C@H](NC[C@@]23CCCS[C@@H]2CCC3)CC1 | 2.2 |